**Calculated enthalpies of isomers (gas phase, 298.15 K)**

C10H13N3O4 (±0.3 kcal/mol)

isomer: enthalpy above the lowest of these (kcal/mol)
- O=C(O[C@@]12CCNC[C@@H]1CCO2)c1conn1: 0.0
- O=C(O[C@@]12CCNC[C@H]1CCO2)c1conn1: 3.1

C10H17ClN2O4S (±0.3 kcal/mol)

- N[C@@H]1OCO[C@@]2(S(N)(=O)=O)C[C@]3(Cl)CC[C@@H]3C[C@@H]12: 0.0
- N[C@@H]1OCO[C@@]2(S(N)(=O)=O)C[C@@]3(Cl)CC[C@H]3C[C@@H]12: 1.1
- N[C@@H]1OCO[C@@]2(S(N)(=O)=O)C[C@@]3(Cl)CC[C@@H]3C[C@@H]12: 11.7
- N[C@@H]1OCO[C@@]2(S(N)(=O)=O)C[C@@]3(Cl)CC[C@@H]3C[C@H]12: 14.3

C8H5F3O2S (±0.6 kcal/mol)

- O=Cc1ccc(S)cc1OC(F)(F)F: 0.0
- O=C(CC(=O)C(F)(F)F)c1cccs1: 6.5
- O=C=C(COC(F)(F)F)c1cccs1: 19.2

C14H17N (±0.2 kcal/mol)

- CC(C)(C)C/C=C/c1cccc(C#N)c1: 0.0
- CC(C)(C)C/C=C\c1cccc(C#N)c1: 2.2

C16H12N2O2S (±0.9 kcal/mol)

- O=C(Oc1ccccc1Nc1cncs1)c1ccccc1: 0.0
- O=C(c1ccc([C@@H](O)c2ccccn2)cc1)c1nccs1: 2.4
- O=S(=O)(c1ccc2c3c(ccc2c1)CC3)c1cnccn1: 37.6

C13H18O2 (±0.7 kcal/mol)

- CCCC(=O)C[C@@H](O)c1ccc(C)cc1: 0.0
- CC(C)CC(=O)C[C@@H](O)c1ccccc1: 0.6
- CC(C)(C)C/C(O)=C/Oc1ccccc1: 18.0
- CC(C)(C)[C@@H](O)/C=C\Oc1ccccc1: 22.7
- C=C(C)CC(OC)(OC)c1ccccc1: 31.5
- C=CC(Cc1ccc(C)cc1)(OC)OC: 32.7
- C=CCC(Cc1ccccc1)(OC)OC: 33.3
- C=CC(CCc1ccccc1)(OC)OC: 34.3

C12H16N2O2S (±0.3 kcal/mol)

- O=S(=O)(c1ccccn1)[C@@H]1CNCC[C@H]2C[C@H]21: 0.0
- O=S(=O)(c1ccccn1)[C@@H]1CNCC[C@@H]2C[C@@H]21: 1.1
- O=S(=O)(c1ccccn1)[C@@H]1CNCC[C@@H]2C[C@H]21: 9.9
- O=S(=O)(c1ccccn1)[C@@H]1CNCC[C@H]2C[C@@H]21: 10.1

C9H12F2N2O (±0.6 kcal/mol)

- Nc1ccc([C@@](N)(O)CC(F)F)cc1: 0.0
- NCc1cc(CCO)cc(C(F)F)n1: 13.5
- FC(F)[C@@]1(Oc2cc[nH]c2)CCNC1: 33.2
- NC(=O)C(F)(F)[C@@]12CN[C@@]13CCC[C@@H]23: 41.1